Computed conformers (gas phase, atoms numbered as in the SMILES, hydrogens last, ±0.1 kcal/mol)

O=C(O[C@@H]1CNOC1)[C@@H]1C[C@@H]2CCCN[C@H]2C1

conformer: shape | energy above the lowest (kcal/mol)
- 1: O1-C2-O3-C4 -2°; C2-O3-C4-C5 -73°; O1-C2-C9-C10 95°; C10 on C11 equatorial; C17 on C16 equatorial | 0.00
- 2: O1-C2-O3-C4 -1°; C2-O3-C4-C5 -175°; O1-C2-C9-C10 104°; C10 on C11 equatorial; C17 on C16 equatorial | 0.80
- 3: O1-C2-O3-C4 0°; C2-O3-C4-C5 -176°; O1-C2-C9-C10 -102°; C10 on C11 equatorial; C17 on C16 equatorial | 1.13
- 4: O1-C2-O3-C4 -2°; C2-O3-C4-C5 -177°; O1-C2-C9-C10 99°; C10 on C11 equatorial; C17 on C16 equatorial | 1.44
- 5: O1-C2-O3-C4 2°; C2-O3-C4-C5 51°; O1-C2-C9-C10 25°; C10 on C11 equatorial; C17 on C16 equatorial; hydrogen bond N6-H···O1 2.22 Å | 2.33

O=C(O[C@@H]1CNOC1)[C@@H]1C[C@H]2CCCN[C@@H]2C1

- 1: O1-C2-O3-C4 1°; C2-O3-C4-C5 -171°; O1-C2-C9-C10 21°; C10 on C11 equatorial; C17 on C16 equatorial | 0.00
- 2: O1-C2-O3-C4 -2°; C2-O3-C4-C5 -171°; O1-C2-C9-C10 100°; C10 on C11 equatorial; C17 on C16 equatorial | 0.44
- 3: O1-C2-O3-C4 0°; C2-O3-C4-C5 -172°; O1-C2-C9-C10 -121°; C10 on C11 equatorial; C17 on C16 equatorial | 0.55
- 4: O1-C2-O3-C4 -1°; C2-O3-C4-C5 -178°; O1-C2-C9-C10 90°; C10 on C11 equatorial; C17 on C16 equatorial | 1.60
- 5: O1-C2-O3-C4 -1°; C2-O3-C4-C5 -178°; O1-C2-C9-C10 -130°; C10 on C11 equatorial; C17 on C16 equatorial | 1.71

O=C(O[C@@H]1CNc2c1cccc2[N+](=O)[O-])n1nccn1

- 1: O1-C2-O3-C4 1°; C2-O3-C4-C5 -168°; C11-C12-N13-O14 -176°; O1-C2-N16-N17 -2°; hydrogen bond N6-H···O14 2.10 Å | 0.00
- 2: O1-C2-O3-C4 2°; C2-O3-C4-C5 -77°; C11-C12-N13-O14 3°; O1-C2-N16-N17 3°; hydrogen bond N6-H···O15 2.10 Å | 0.91
- 3: O1-C2-O3-C4 3°; C2-O3-C4-C5 -72°; C11-C12-N13-O14 176°; O1-C2-N16-N17 -179°; hydrogen bond N6-H···O14 2.10 Å | 1.39

O=C(O[C@@H]1CNc2cccc(O)c21)c1nnccc1NO

- 1: O1-C2-O3-C4 -4°; C2-O3-C4-C5 -163°; C10-C11-O12-H29 -164°; O1-C2-C14-N15 -180°; C18-C19-N20-O21 24°; hydrogen bond O12-H···O1 1.80 Å; hydrogen bond N20-H···O1 1.97 Å | 0.00
- 2: O1-C2-O3-C4 -4°; C2-O3-C4-C5 -159°; C10-C11-O12-H29 -165°; O1-C2-C14-N15 167°; C18-C19-N20-O21 -22°; hydrogen bond O12-H···O1 1.82 Å; hydrogen bond N20-H···O1 1.98 Å | 0.71
- 3: O1-C2-O3-C4 3°; C2-O3-C4-C5 -169°; C10-C11-O12-H29 -160°; O1-C2-C14-N15 12°; C18-C19-N20-O21 -25°; hydrogen bond O12-H···O1 1.82 Å | 2.47
- 4: O1-C2-O3-C4 10°; C2-O3-C4-C5 -72°; C10-C11-O12-H29 -156°; O1-C2-C14-N15 -175°; C18-C19-N20-O21 -25°; hydrogen bond N20-H···O1 1.98 Å | 4.31
- 5: O1-C2-O3-C4 3°; C2-O3-C4-C5 -82°; C10-C11-O12-H29 -2°; O1-C2-C14-N15 -171°; C18-C19-N20-O21 24°; hydrogen bond N20-H···O1 1.95 Å | 4.33